Reaction energies, calculated (isolated molecules, 298.15 K, ±3 kJ/mol):

reaction                                                                                                       heat of reaction (kJ/mol)
CC(=O)Nc1cc(C=O)n[nH]1 + CN (methylamine) ⇌ CN=Cc1cc(NC(C)=O)[nH]n1 + O (water)                                -23
CC(=O)Nc1cc(C=O)n[nH]1 + C#N (hydrogen cyanide) ⇌ CC(=O)Nc1cc(C(O)C#N)n[nH]1                                   -42
CC(=O)Nc1cc(C=O)n[nH]1 + O[N+](=O)[O-] (nitric acid) ⇌ CC(=O)Nc1[nH]nc(C=O)c1[N+](=O)[O-] + O (water)          -110
CC(=O)Nc1cc(C=O)n[nH]1 + ClCl (chlorine) ⇌ CC(=O)Nc1[nH]nc(C=O)c1Cl + Cl (hydrogen chloride)                   -105
CC(=O)Nc1cc(C=O)n[nH]1 + O (water) ⇌ CC(=O)O (acetic acid) + Nc1cc(C=O)n[nH]1                                  22
CC(=O)Nc1cc(C=O)n[nH]1 + CO (methanol) ⇌ COC(O)c1cc(NC(C)=O)[nH]n1                                             -36
CC(=O)Nc1cc(C=O)n[nH]1 + ClCl (chlorine) ⇌ O=Cc1cc(NC(=O)CCl)[nH]n1 + Cl (hydrogen chloride)                   -108
CC(=O)Nc1cc(CC(=O)O)[nH]n1 + ClCl (chlorine) ⇌ CC(=O)Nc1cc(C(Cl)C(=O)O)[nH]n1 + Cl (hydrogen chloride)         -99
CC(=O)Nc1cc(CC(=O)O)[nH]n1 + ClCl (chlorine) ⇌ O=C(O)Cc1cc(NC(=O)CCl)n[nH]1 + Cl (hydrogen chloride)           -112
CC(=O)Nc1cc(CC(=O)O)[nH]n1 + CN (methylamine) ⇌ CNC(=O)Cc1cc(NC(C)=O)n[nH]1 + O (water)                        -34
CC(=O)Nc1cc(CC(=O)O)[nH]n1 + ClCl (chlorine) ⇌ CC(=O)Nc1n[nH]c(CC(=O)O)c1Cl + Cl (hydrogen chloride)           -101
CC(=O)Nc1cc(CC(=O)O)[nH]n1 + O[N+](=O)[O-] (nitric acid) ⇌ CC(=O)Nc1n[nH]c(CC(=O)O)c1[N+](=O)[O-] + O (water)  -112
CC(=O)Nc1cc(CC(=O)O)[nH]n1 + C (methane) ⇌ CCc1cc(NC(C)=O)n[nH]1 + O=CO (formic acid)                          42
CC(=O)Nc1cc(CC(=O)O)[nH]n1 ⇌ CC(=O)Nc1cc(C)[nH]n1 + O=C=O (carbon dioxide)                                     -29
CC(=O)Nc1cc(CC(=O)O)[nH]n1 + CO (methanol) ⇌ COC(=O)Cc1cc(NC(C)=O)n[nH]1 + O (water)                           -23